Distorted molecules, computed positions (Å), relaxed positions (Å), forces (meV/Å, ±9) and work on the way back, half of force times distance (meV). Atoms in the order of the SMILES, hydrogens last

CC(=O)CNC(=S)Nc1ccc(C#N)cc1

{"atoms": ["C", "C", "O", "C", "N", "C", "S", "N", "C", "C", "C", "C", "C", "N", "C", "C", "H", "H", "H", "H", "H", "H", "H", "H", "H", "H", "H"],
 "positions": [[3.359, -3.182, 0.223], [2.296, -2.131, 0.094], [2.547, -0.959, -0.086], [0.864, -2.608, 0.208], [-0.009, -1.472, 0.159], [-1.473, -1.586, 0.282], [-2.13, -3.022, 0.508], [-2.063, -0.415, 0.168], [-1.62, 0.903, -0.001], [-0.517, 1.417, 0.686], [-0.135, 2.736, 0.499], [-0.866, 3.567, -0.35], [-0.472, 4.932, -0.535], [-0.155, 6.037, -0.684], [-1.989, 3.065, -1.013], [-2.355, 1.742, -0.844], [4.326, -2.763, -0.029], [3.135, -4.034, -0.42], [3.374, -3.548, 1.251], [0.654, -3.316, -0.599], [0.729, -3.164, 1.139], [0.437, -0.604, -0.103], [-3.051, -0.589, 0.083], [0.026, 0.801, 1.387], [0.722, 3.13, 1.026], [-2.557, 3.709, -1.667], [-3.21, 1.344, -1.375]],
 "relaxed_positions": [[3.359, -3.182, 0.223], [2.296, -2.131, 0.094], [2.547, -0.959, -0.086], [0.864, -2.608, 0.208], [-0.009, -1.472, 0.159], [-1.341, -1.576, 0.272], [-2.13, -3.022, 0.508], [-2.063, -0.415, 0.168], [-1.62, 0.903, -0.001], [-0.517, 1.417, 0.686], [-0.135, 2.736, 0.499], [-0.866, 3.567, -0.35], [-0.472, 4.932, -0.535], [-0.155, 6.037, -0.684], [-1.989, 3.065, -1.013], [-2.355, 1.742, -0.844], [4.326, -2.763, -0.029], [3.135, -4.034, -0.42], [3.374, -3.548, 1.251], [0.654, -3.316, -0.599], [0.729, -3.164, 1.139], [0.437, -0.604, -0.103], [-3.051, -0.589, 0.083], [0.026, 0.801, 1.387], [0.722, 3.13, 1.026], [-2.557, 3.709, -1.667], [-3.21, 1.344, -1.375]],
 "forces": [[-7.0, -44.0, 0.0], [-102.0, 9.0, -5.0], [73.0, -28.0, 7.0], [-367.0, 233.0, 3.0], [-2817.0, -322.0, 400.0], [6927.0, 459.0, -496.0], [-1369.0, -1616.0, 284.0], [-2293.0, 1015.0, -151.0], [293.0, 126.0, 19.0], [-32.0, -21.0, 40.0], [-7.0, -10.0, 20.0], [-42.0, -6.0, -41.0], [-2.0, 8.0, 2.0], [-7.0, -16.0, 0.0], [64.0, 32.0, 27.0], [-43.0, -142.0, 4.0], [34.0, 8.0, -3.0], [3.0, 23.0, 13.0], [8.0, 6.0, -12.0], [75.0, -89.0, -40.0], [74.0, -51.0, 25.0], [-147.0, -80.0, -50.0], [-308.0, 525.0, -13.0], [4.0, -29.0, -28.0], [-12.0, -11.0, -5.0], [-10.0, 2.0, -9.0], [9.0, 17.0, 13.0]],
 "work": [[0.0], [0.0], [0.0], [0.0], [0.0], [462.0], [0.0], [0.0], [0.0], [0.0], [0.0], [0.0], [0.0], [0.0], [0.0], [0.0], [0.0], [0.0], [0.0], [0.0], [0.0], [0.0], [0.0], [0.0], [0.0], [0.0], [0.0]]}

Sum of the work: 462 meV. Energy above the relaxed shape: 507 meV

FC(F)(F)[C@H]1CC[C@H](Cl)C1

{"atoms": ["F", "C", "F", "F", "C", "C", "C", "C", "Cl", "C", "H", "H", "H", "H", "H", "H", "H", "H"],
 "positions": [[-1.859, 2.192, -0.874], [-0.991, 1.201, -1.292], [-0.391, 1.643, -2.396], [-1.754, 0.155, -1.657], [-0.014, 0.845, -0.245], [-0.715, 0.255, 1.028], [-0.198, -1.192, 1.096], [1.172, -1.16, 0.486], [2.344, -0.373, 1.635], [1.002, -0.226, -0.716], [0.5, 1.757, 0.072], [-1.812, 0.308, 0.968], [-0.398, 0.762, 1.875], [-0.795, -1.882, 0.472], [-0.163, -1.584, 2.065], [1.617, -2.088, 0.217], [0.537, -0.828, -1.51], [1.949, 0.205, -1.083]],
 "relaxed_positions": [[-1.853, 2.163, -0.891], [-1.009, 1.207, -1.297], [-0.402, 1.659, -2.403], [-1.76, 0.156, -1.667], [-0.019, 0.845, -0.226], [-0.706, 0.228, 1.016], [-0.188, -1.211, 1.088], [1.193, -1.132, 0.462], [2.347, -0.383, 1.624], [0.99, -0.208, -0.727], [0.491, 1.769, 0.035], [-1.791, 0.271, 0.948], [-0.41, 0.78, 1.904], [-0.797, -1.864, 0.459], [-0.175, -1.619, 2.095], [1.623, -2.094, 0.201], [0.55, -0.795, -1.534], [1.916, 0.228, -1.089]],
 "forces": [[876.0, -984.0, -414.0], [-1098.0, 821.0, -204.0], [-40.0, 165.0, -122.0], [21.0, 163.0, 107.0], [463.0, -123.0, 1399.0], [-527.0, -1357.0, -1948.0], [-495.0, -98.0, -1290.0], [374.0, 1623.0, -284.0], [-133.0, -179.0, -38.0], [-90.0, 5.0, -231.0], [-73.0, -70.0, -370.0], [412.0, -28.0, 8.0], [517.0, 1057.0, 1474.0], [43.0, 374.0, 214.0], [-129.0, -540.0, 1502.0], [171.0, -744.0, -25.0], [224.0, 187.0, 54.0], [-514.0, -273.0, 167.0]],
 "work": [[20.0], [13.0], [2.0], [-1.0], [12.0], [28.0], [4.0], [30.0], [1.0], [2.0], [7.0], [5.0], [28.0], [2.0], [33.0], [3.0], [4.0], [5.0]]}

Sum of the work: 197 meV. Energy above the relaxed shape: 193 meV

CC(=O)O/C=C/c1ccc(Cl)cc1

{"atoms": ["C", "C", "O", "O", "C", "C", "C", "C", "C", "C", "Cl", "C", "C", "H", "H", "H", "H", "H", "H", "H", "H", "H"],
 "positions": [[4.314, -0.072, -2.184], [3.319, 0.492, -1.364], [3.341, 1.495, -0.684], [2.264, -0.291, -1.296], [1.009, 0.134, -0.544], [-0.004, -0.378, -0.469], [-1.201, -0.342, 0.362], [-2.144, -1.224, 0.631], [-3.244, -1.082, 1.336], [-3.425, 0.078, 1.95], [-4.725, 0.401, 2.911], [-2.597, 1.108, 1.793], [-1.491, 0.911, 1.018], [5.149, 0.628, -2.192], [3.879, -0.016, -3.232], [4.334, -0.997, -1.815], [1.224, 1.079, 0.05], [-0.047, -1.583, -1.032], [-1.975, -2.208, 0.064], [-4.125, -2.036, 1.441], [-2.767, 2.132, 2.156], [-0.803, 1.705, 0.84]],
 "relaxed_positions": [[4.27, -0.008, -2.169], [3.233, 0.546, -1.245], [3.344, 1.52, -0.554], [2.108, -0.224, -1.288], [1.059, 0.158, -0.48], [-0.036, -0.6, -0.445], [-1.223, -0.314, 0.363], [-2.16, -1.329, 0.57], [-3.295, -1.122, 1.343], [-3.5, 0.123, 1.917], [-4.911, 0.401, 2.88], [-2.59, 1.157, 1.723], [-1.464, 0.936, 0.946], [5.145, 0.631, -2.154], [3.866, -0.076, -3.177], [4.535, -1.015, -1.852], [1.224, 1.064, 0.081], [-0.047, -1.509, -1.034], [-1.995, -2.301, 0.123], [-4.013, -1.913, 1.499], [-2.774, 2.124, 2.168], [-0.776, 1.753, 0.783]],
 "forces": [[244.0, 3830.0, -4113.0], [-2496.0, 3186.0, 3389.0], [951.0, 448.0, -528.0], [-4608.0, -1866.0, 363.0], [18581.0, 11063.0, -159.0], [-15826.0, -15419.0, -1239.0], [1051.0, 6342.0, 1664.0], [2157.0, -6590.0, -4598.0], [-5067.0, -4645.0, 1413.0], [-1770.0, 653.0, 1195.0], [-2525.0, 20.0, 1588.0], [2565.0, 2948.0, -799.0], [1373.0, -765.0, -1193.0], [429.0, -882.0, 308.0], [622.0, -637.0, 1088.0], [1400.0, -3971.0, 665.0], [165.0, -1161.0, -1033.0], [234.0, 3390.0, 1078.0], [-518.0, 1100.0, 984.0], [2962.0, 3135.0, -283.0], [-181.0, -854.0, 182.0], [255.0, 675.0, 28.0]],
 "work": [[86.0], [395.0], [-27.0], [298.0], [592.0], [1950.0], [78.0], [469.0], [227.0], [61.0], [210.0], [109.0], [52.0], [4.0], [45.0], [164.0], [-7.0], [124.0], [-17.0], [350.0], [5.0], [19.0]]}

Sum of the work: 5189 meV. Energy above the relaxed shape: 5304 meV